Computed conformers (gas phase, atoms numbered as in the SMILES, hydrogens last, from a machine-learned potential, ±0.4 kJ/mol)

CCOCN(CC(C)C)c1ncc(O)[nH]1:

conformer: shape | relative energy (kJ/mol)
1: C1-C2-O3-C4 -178°; C2-O3-C4-N5 66°; O3-C4-N5-C6 -130°; C4-N5-C6-C7 -88°; N5-C6-C7-C8 -177°; hydrogen bond N15-H···O3 2.21 Å | 0.0
2: C1-C2-O3-C4 176°; C2-O3-C4-N5 66°; O3-C4-N5-C6 -152°; C4-N5-C6-C7 141°; N5-C6-C7-C8 172°; hydrogen bond N15-H···O3 2.14 Å | 0.9
3: C1-C2-O3-C4 179°; C2-O3-C4-N5 64°; O3-C4-N5-C6 -136°; C4-N5-C6-C7 -62°; N5-C6-C7-C8 -57°; hydrogen bond N15-H···O3 2.19 Å | 2.3
4: C1-C2-O3-C4 180°; C2-O3-C4-N5 63°; O3-C4-N5-C6 -109°; C4-N5-C6-C7 -91°; N5-C6-C7-C8 -61°; hydrogen bond N15-H···O3 2.19 Å | 5.6
5: C1-C2-O3-C4 -178°; C2-O3-C4-N5 -178°; O3-C4-N5-C6 111°; C4-N5-C6-C7 -104°; N5-C6-C7-C8 -172°; hydrogen bond N15-H···O3 2.26 Å | 9.1

CCOCN(CC(F)(F)F)[C@H]1CC[C@H](C)[C@H]1CN:

1: C1-C2-O3-C4 -180°; C2-O3-C4-N5 -180°; O3-C4-N5-C6 69°; C4-N5-C6-C7 104°; N5-C6-C7-F8 61° | 0.0
2: C1-C2-O3-C4 -175°; C2-O3-C4-N5 72°; O3-C4-N5-C6 65°; C4-N5-C6-C7 -132°; N5-C6-C7-F8 -59° | 0.0
3: C1-C2-O3-C4 179°; C2-O3-C4-N5 179°; O3-C4-N5-C6 68°; C4-N5-C6-C7 106°; N5-C6-C7-F8 -179° | 0.5
4: C1-C2-O3-C4 180°; C2-O3-C4-N5 179°; O3-C4-N5-C6 -67°; C4-N5-C6-C7 -88°; N5-C6-C7-F8 179° | 1.5
5: C1-C2-O3-C4 -177°; C2-O3-C4-N5 -68°; O3-C4-N5-C6 -53°; C4-N5-C6-C7 -70°; N5-C6-C7-F8 -60° | 8.8